Computed acidities (gas phase, 298.15 K, ±2 kJ/mol):

**C#Cc1cc(C(=O)O)on1**

ion formed,atom,deprotonation enthalpy (kJ/mol)
C#Cc1cc(C(=O)[O-])on1,O,1371
[C-]#Cc1cc(C(=O)O)on1,C,1497

**O=C1CC(c2ccccc2)C(=O)N1**

ion formed,atom,deprotonation enthalpy (kJ/mol)
O=C1CC(c2ccccc2)C(=O)[N-]1,N,1419
O=C1C[C-](c2ccccc2)C(=O)N1,C,1424
O=C1[CH-]C(c2ccccc2)C(=O)N1,C,1483

**COP(=O)(CC(=O)CSC)OC**

ion formed,atom,deprotonation enthalpy (kJ/mol)
COP(=O)([CH-]C(=O)CSC)OC,C,1429
COP(=O)(CC(=O)[CH-]SC)OC,C,1459

**C#Cc1nccc(S(C)(=O)=O)n1**

ion formed,atom,deprotonation enthalpy (kJ/mol)
C#Cc1nccc(S([CH2-])(=O)=O)n1,C,1483
[C-]#Cc1nccc(S(C)(=O)=O)n1,C,1493

**NC(=O)NC(F)(F)F**

ion formed,atom,deprotonation enthalpy (kJ/mol)
NC(=O)[N-]C(F)(F)F,N,1413
[NH-]C(=O)NC(F)(F)F,N,1460

**CC(C)(C)c1cc(C(=O)O)ccn1**

ion formed,atom,deprotonation enthalpy (kJ/mol)
CC(C)(C)c1cc(C(=O)[O-])ccn1,O,1398